Bond dissociation enthalpy by substituent, calculated (gas phase, 298.15 K, machine-learned potential, ±0.6 kcal/mol)

| substituent | molecule | product | bond dissociation enthalpy (kcal/mol) |
| --- | --- | --- | --- |
| ethynyl | C#CCCc1cccc(NC(C)=O)c1 | C#C[CH]Cc1cccc(NC(C)=O)c1 + [H] | 89.4 |
| phenyl | CC(=O)Nc1cccc(CCc2ccccc2)c1 | CC(=O)Nc1cccc(C[CH]c2ccccc2)c1 + [H] | 89.7 |
| mercapto | CC(=O)Nc1cccc(CCS)c1 | CC(=O)Nc1cccc(C[CH]S)c1 + [H] | 94.3 |
| methoxy | COCCc1cccc(NC(C)=O)c1 | CO[CH]Cc1cccc(NC(C)=O)c1 + [H] | 95.1 |
| acetamido | CC(=O)NCCc1cccc(NC(C)=O)c1 | CC(=O)N[CH]Cc1cccc(NC(C)=O)c1 + [H] | 95.2 |
| acetoxy | CC(=O)Nc1cccc(CCOC(C)=O)c1 | CC(=O)Nc1cccc(C[CH]OC(C)=O)c1 + [H] | 98.1 |
| methyl | CCCc1cccc(NC(C)=O)c1 | C[CH]Cc1cccc(NC(C)=O)c1 + [H] | 99.0 |
| fluoro | CC(=O)Nc1cccc(CCF)c1 | CC(=O)Nc1cccc(C[CH]F)c1 + [H] | 99.9 |

| substituent | molecule | product | bond dissociation enthalpy (kcal/mol) |
| --- | --- | --- | --- |
| carboxy | NC(C(=O)O)C(=O)OCC(=O)O | N[CH]C(=O)O + O=[C]OCC(=O)O | 74.0 |
| methylsulfonyl | CS(=O)(=O)C(N)C(=O)OCC(=O)O | CS(=O)(=O)[CH]N + O=[C]OCC(=O)O | 83.2 |
| mercapto | NC(S)C(=O)OCC(=O)O | N[CH]S + O=[C]OCC(=O)O | 84.0 |
| amino | NC(N)C(=O)OCC(=O)O | N[CH]N + O=[C]OCC(=O)O | 86.9 |
| chloro | NC(Cl)C(=O)OCC(=O)O | N[CH]Cl + O=[C]OCC(=O)O | 88.1 |
| methoxy | COC(N)C(=O)OCC(=O)O | CO[CH]N + O=[C]OCC(=O)O | 88.4 |
| H | NCC(=O)OCC(=O)O | [CH2]N + O=[C]OCC(=O)O | 88.7 |
| hydroxy | NC(O)C(=O)OCC(=O)O | N[CH]O + O=[C]OCC(=O)O | 89.4 |